Reaction enthalpies from bond strengths, computed (gas phase, 298.15 K, bond dissociation enthalpies in kcal/mol, ±0.5 kcal/mol)

O=NC(Cl)C[N+](=O)[O-] + Br -> O=NC(Br)C[N+](=O)[O-] + Cl: ΔH -2.4 kcal/mol
  broken: C-Cl in O=NC(Cl)C[N+](=O)[O-] 51.6, Br-H in Br 87.2
  formed: C-Br in O=NC(Br)C[N+](=O)[O-] 38.2, Cl-H in Cl 103.0